Calculated conformers of CS(=O)(=O)[C@H]1C(=O)N[C@@H]1Oc1ccccc1 (gas phase, atoms numbered as in the SMILES, hydrogens last, ±0.4 kJ/mol):

conformer: shape, relative energy (kJ/mol)
1: C1-S2-C5-C6 66°; N8-C9-O10-C11 174°; C9-O10-C11-C12 15°, 0.0
2: C1-S2-C5-C6 65°; N8-C9-O10-C11 78°; C9-O10-C11-C12 180°, 4.1
3: C1-S2-C5-C6 65°; N8-C9-O10-C11 -66°; C9-O10-C11-C12 -102°, 8.9